Distorted molecules, calculated positions (Å) and forces (eV/Å, ±0.009). Atoms in the order of the SMILES, hydrogens last

C/N=C(/Cc1ccc(C#N)cc1)SC:

Energy above the relaxed shape: 0.289 eV

atom	x (Å)	y (Å)	z (Å)	Fx (eV/Å)	Fy (eV/Å)	Fz (eV/Å)
C1	1.464	2.347	-2.824	0.063	0.057	0.018
N2	0.428	1.381	-2.500	0.440	-0.485	0.427
C3	0.737	0.394	-1.759	1.284	0.629	0.051
C4	-0.335	-0.596	-1.389	0.266	-0.107	0.154
C5	-0.825	-0.446	0.032	0.011	0.002	-0.017
C6	-1.160	-1.571	0.785	-0.020	-0.025	0.018
C7	-1.648	-1.443	2.078	0.016	-0.014	-0.022
C8	-1.800	-0.173	2.634	0.006	0.000	-0.006
C9	-2.297	-0.035	3.972	0.005	0.000	-0.007
N10	-2.698	0.072	5.053	-0.006	0.005	0.015
C11	-1.466	0.960	1.891	-0.006	0.002	-0.014
C12	-0.983	0.818	0.598	-0.001	0.038	0.016
S13	2.539	0.190	-1.040	-2.562	0.668	-1.206
C14	2.335	-1.380	-0.253	0.614	-0.448	0.438
H15	1.053	3.100	-3.489	-0.003	0.026	-0.021
H16	1.837	2.841	-1.922	-0.046	-0.036	-0.016
H17	2.314	1.866	-3.315	-0.040	-0.028	0.010
H18	0.006	-1.619	-1.552	-0.004	0.009	0.012
H19	-1.159	-0.407	-2.078	0.036	0.017	-0.020
H20	-1.039	-2.557	0.356	0.000	0.013	0.005
H21	-1.907	-2.317	2.658	-0.002	-0.002	0.000
H22	-1.588	1.940	2.327	0.004	0.002	0.000
H23	-0.729	1.696	0.019	-0.004	-0.015	0.015
H24	2.146	-2.196	-0.944	0.002	0.056	-0.064
H25	3.332	-1.500	0.166	-0.039	-0.466	0.236
H26	1.610	-1.382	0.556	-0.014	0.099	-0.025

FC(F)(F)C#CCc1cccs1:

Energy above the relaxed shape: 0.841 eV

atom	x (Å)	y (Å)	z (Å)	Fx (eV/Å)	Fy (eV/Å)	Fz (eV/Å)
F1	-4.715	0.057	0.198	0.627	0.717	0.700
C2	-3.598	0.205	0.915	-0.336	1.857	1.008
F3	-3.640	1.665	1.573	0.097	-4.397	-1.968
F4	-3.641	-0.683	1.910	0.006	1.141	-0.285
C5	-2.407	0.025	0.091	-0.459	0.691	0.596
C6	-1.420	-0.121	-0.580	0.092	0.008	-0.061
C7	-0.210	-0.302	-1.382	-0.009	-0.004	-0.025
C8	1.049	-0.246	-0.566	0.031	0.008	0.040
C9	2.074	0.649	-0.687	-0.017	-0.009	-0.012
C10	3.128	0.411	0.239	-0.021	-0.002	-0.021
C11	2.875	-0.661	1.044	-0.003	-0.016	0.017
S12	1.363	-1.381	0.686	0.013	-0.007	0.003
H13	-0.284	-1.251	-1.915	-0.011	-0.001	0.002
H14	-0.167	0.484	-2.136	-0.013	-0.005	0.006
H15	2.072	1.448	-1.414	-0.001	0.008	0.002
H16	4.024	1.007	0.303	0.009	0.000	0.005
H17	3.491	-1.065	1.830	-0.007	0.009	-0.008

O=[N+]([O-])COS(=O)(=O)O:

Energy above the relaxed shape: 4.008 eV

atom	x (Å)	y (Å)	z (Å)	Fx (eV/Å)	Fy (eV/Å)	Fz (eV/Å)
O1	0.382	1.887	0.257	0.104	0.430	0.572
N2	1.370	1.178	0.285	2.075	-1.112	-2.982
O3	2.588	1.523	0.184	-3.169	-0.531	0.800
C4	1.122	-0.364	0.074	0.914	-1.958	4.976
O5	-0.161	-0.762	0.728	2.383	2.068	-2.775
S6	-1.412	-0.739	-0.376	7.189	6.359	5.461
O7	-0.762	-0.650	-1.512	3.433	2.575	-10.032
O8	-1.990	-1.785	0.004	-10.103	-17.119	4.101
O9	-2.209	0.311	0.239	-0.155	6.215	-0.405
H10	1.357	-0.821	-0.964	-0.564	1.490	1.840
H11	1.800	-0.761	0.959	-0.677	0.561	-2.476
H12	-1.503	1.017	0.142	-1.430	1.025	0.918